Reaction enthalpies from bond strengths (calculated, gas phase, 298.15 K, bond dissociation enthalpies in kJ/mol, machine-learned potential, ±2 kJ/mol):

C#Cc1nc(F)co1 + O → Oc1nc(F)co1 + C#C
Broken: C-C in C#Cc1nc(F)co1 602, O-H in O 496
Formed: C-O in Oc1nc(F)co1 513, C-H in C#C 557
ΔH = 1098 - 1070 = 28 kJ/mol

CN(C)CC(N)C#N + BrBr → NBr + CN(C)CC(Br)C#N
Broken: N-C in CN(C)CC(N)C#N 326, Br-Br in BrBr 192
Formed: N-Br in NBr 218, C-Br in CN(C)CC(Br)C#N 241
ΔH = 518 - 459 = 59 kJ/mol

COCC(=O)NCO + S → COCS + O=CNCO
Broken: C-C in COCC(=O)NCO 362, S-H in S 380
Formed: C-S in COCS 303, C-H in O=CNCO 398
ΔH = 742 - 701 = 41 kJ/mol

N#Cc1cnc(F)nc1 + CCl → C + N#Cc1cnc(F)nc1Cl
Broken: H-C in N#Cc1cnc(F)nc1 458, C-Cl in CCl 350
Formed: H-C in C 438, C-Cl in N#Cc1cnc(F)nc1Cl 387
ΔH = 808 - 825 = -17 kJ/mol

CCC(=O)COC(C)=O + OO → CCC(=O)COO + CC(=O)O
Broken: O-C in CCC(=O)COC(C)=O 415, O-O in OO 210
Formed: O-O in CCC(=O)COO 187, C-O in CC(=O)O 457
ΔH = 625 - 644 = -19 kJ/mol